Bond dissociation enthalpy by substituent (computed, isolated molecules, 298.15 K, ±0.5 kcal/mol):

substituent: molecule, product, bond dissociation enthalpy (kcal/mol)
formyl: COCS(=O)(=O)NCC=O, COCS(=O)(=O)N[CH]C=O + [H], 80.5
vinyl: C=CCNS(=O)(=O)COC, C=C[CH]NS(=O)(=O)COC + [H], 82.6
acetyl: COCS(=O)(=O)NCC(C)=O, COCS(=O)(=O)N[CH]C(C)=O + [H], 84.0
ethynyl: C#CCNS(=O)(=O)COC, C#C[CH]NS(=O)(=O)COC + [H], 84.4
phenyl: COCS(=O)(=O)NCc1ccccc1, COCS(=O)(=O)N[CH]c1ccccc1 + [H], 85.3
carbamoyl: COCS(=O)(=O)NCC(N)=O, COCS(=O)(=O)N[CH]C(N)=O + [H], 87.0
carboxy: COCS(=O)(=O)NCC(=O)O, COCS(=O)(=O)N[CH]C(=O)O + [H], 87.0
cyano: COCS(=O)(=O)NCC#N, COCS(=O)(=O)N[CH]C#N + [H], 87.1
methoxycarbonyl: COCS(=O)(=O)NCC(=O)OC, COCS(=O)(=O)N[CH]C(=O)OC + [H], 87.4
dimethylamino: COCS(=O)(=O)NCN(C)C, COCS(=O)(=O)N[CH]N(C)C + [H], 90.8
nitro: COCS(=O)(=O)NC[N+](=O)[O-], COCS(=O)(=O)N[CH][N+](=O)[O-] + [H], 91.3
mercapto: COCS(=O)(=O)NCS, COCS(=O)(=O)N[CH]S + [H], 92.3
methylthio: COCS(=O)(=O)NCSC, COCS(=O)(=O)N[CH]SC + [H], 92.7
aminomethyl: COCS(=O)(=O)NCCN, COCS(=O)(=O)N[CH]CN + [H], 93.1
amino: COCS(=O)(=O)NCN, COCS(=O)(=O)N[CH]N + [H], 93.7
methylsulfonyl: COCS(=O)(=O)NCS(C)(=O)=O, COCS(=O)(=O)N[CH]S(C)(=O)=O + [H], 94.0
methyl: CCNS(=O)(=O)COC, C[CH]NS(=O)(=O)COC + [H], 94.2
benzyl: COCS(=O)(=O)NCCc1ccccc1, COCS(=O)(=O)N[CH]Cc1ccccc1 + [H], 94.3
ethyl: CCCNS(=O)(=O)COC, CC[CH]NS(=O)(=O)COC + [H], 94.5
isopropyl: COCS(=O)(=O)NCC(C)C, COCS(=O)(=O)N[CH]C(C)C + [H], 94.9
hydroxymethyl: COCS(=O)(=O)NCCO, COCS(=O)(=O)N[CH]CO + [H], 95.1
cyclopropyl: COCS(=O)(=O)NCC1CC1, COCS(=O)(=O)N[CH]C1CC1 + [H], 95.1
hydroxy: COCS(=O)(=O)NCO, COCS(=O)(=O)N[CH]O + [H], 95.1
chloro: COCS(=O)(=O)NCCl, COCS(=O)(=O)N[CH]Cl + [H], 95.2
tert-butyl: COCS(=O)(=O)NCC(C)(C)C, COCS(=O)(=O)N[CH]C(C)(C)C + [H], 95.5
H: CNS(=O)(=O)COC, [CH2]NS(=O)(=O)COC + [H], 95.6
acetamido: COCS(=O)(=O)NCNC(C)=O, COCS(=O)(=O)N[CH]NC(C)=O + [H], 95.7
bromo: COCS(=O)(=O)NCBr, COCS(=O)(=O)N[CH]Br + [H], 96.0
trifluoromethyl: COCS(=O)(=O)NCC(F)(F)F, COCS(=O)(=O)N[CH]C(F)(F)F + [H], 96.2
methoxy: COCNS(=O)(=O)COC, CO[CH]NS(=O)(=O)COC + [H], 97.2
fluoro: COCS(=O)(=O)NCF, COCS(=O)(=O)N[CH]F + [H], 100.7
acetoxy: COCS(=O)(=O)NCOC(C)=O, COCS(=O)(=O)N[CH]OC(C)=O + [H], 101.0

tert-butyl: CCc1cncc(C(C)(C)C)c1, CCc1[c]ncc(C(C)(C)C)c1 + [H], 106.7
H: CCc1cccnc1, CCc1[c]nccc1 + [H], 106.8
aminomethyl: CCc1cncc(CN)c1, CCc1[c]ncc(CN)c1 + [H], 106.8
isopropyl: CCc1cncc(C(C)C)c1, CCc1[c]ncc(C(C)C)c1 + [H], 106.8
hydroxymethyl: CCc1cncc(CO)c1, CCc1[c]ncc(CO)c1 + [H], 106.9
methyl: CCc1cncc(C)c1, CCc1[c]ncc(C)c1 + [H], 106.9
benzyl: CCc1cncc(Cc2ccccc2)c1, CCc1[c]ncc(Cc2ccccc2)c1 + [H], 106.9
ethyl: CCc1cncc(CC)c1, CCc1[c]ncc(CC)c1 + [H], 106.9
methoxycarbonyl: CCc1cncc(C(=O)OC)c1, CCc1[c]ncc(C(=O)OC)c1 + [H], 107.0
carboxy: CCc1cncc(C(=O)O)c1, CCc1[c]ncc(C(=O)O)c1 + [H], 107.0
acetyl: CCc1cncc(C(C)=O)c1, CCc1[c]ncc(C(C)=O)c1 + [H], 107.0
vinyl: C=Cc1cncc(CC)c1, C=Cc1cn[c]c(CC)c1 + [H], 107.1
formyl: CCc1cncc(C=O)c1, CCc1[c]ncc(C=O)c1 + [H], 107.1
phenyl: CCc1cncc(-c2ccccc2)c1, CCc1[c]ncc(-c2ccccc2)c1 + [H], 107.1
trifluoromethyl: CCc1cncc(C(F)(F)F)c1, CCc1[c]ncc(C(F)(F)F)c1 + [H], 107.1
cyclopropyl: CCc1cncc(C2CC2)c1, CCc1[c]ncc(C2CC2)c1 + [H], 107.2
ethynyl: C#Cc1cncc(CC)c1, C#Cc1cn[c]c(CC)c1 + [H], 107.2
methylthio: CCc1cncc(SC)c1, CCc1[c]ncc(SC)c1 + [H], 107.2
carbamoyl: CCc1cncc(C(N)=O)c1, CCc1[c]ncc(C(N)=O)c1 + [H], 107.2
methylsulfonyl: CCc1cncc(S(C)(=O)=O)c1, CCc1[c]ncc(S(C)(=O)=O)c1 + [H], 107.3
methoxy: CCc1cncc(OC)c1, CCc1[c]ncc(OC)c1 + [H], 107.5
cyano: CCc1cncc(C#N)c1, CCc1[c]ncc(C#N)c1 + [H], 107.5
bromo: CCc1cncc(Br)c1, CCc1[c]ncc(Br)c1 + [H], 107.6
mercapto: CCc1cncc(S)c1, CCc1[c]ncc(S)c1 + [H], 107.6
chloro: CCc1cncc(Cl)c1, CCc1[c]ncc(Cl)c1 + [H], 107.7
acetoxy: CCc1cncc(OC(C)=O)c1, CCc1[c]ncc(OC(C)=O)c1 + [H], 107.7
nitro: CCc1cncc([N+](=O)[O-])c1, CCc1[c]ncc([N+](=O)[O-])c1 + [H], 107.8
dimethylamino: CCc1cncc(N(C)C)c1, CCc1[c]ncc(N(C)C)c1 + [H], 107.8
amino: CCc1cncc(N)c1, CCc1[c]ncc(N)c1 + [H], 107.8
fluoro: CCc1cncc(F)c1, CCc1[c]ncc(F)c1 + [H], 108.0
hydroxy: CCc1cncc(O)c1, CCc1[c]ncc(O)c1 + [H], 108.1
acetamido: CCc1cncc(NC(C)=O)c1, CCc1[c]ncc(NC(C)=O)c1 + [H], 108.2